# Computed electron affinities of radicals (isolated molecules, 298.15 K, ±1.9 kJ/mol)

{"radical": "CSC1C[N]CNC1", "anion": "CSC1C[N-]CNC1", "electron_affinity_kj_per_mol": 123}
{"radical": "COCC(C)[CH]C(N)=O", "anion": "COCC(C)[CH-]C(N)=O", "electron_affinity_kj_per_mol": 156}
{"radical": "N#C[CH]OCC(N)=O", "anion": "N#C[CH-]OCC(N)=O", "electron_affinity_kj_per_mol": 171}
{"radical": "N#CCO[CH]C(N)=O", "anion": "N#CCO[CH-]C(N)=O", "electron_affinity_kj_per_mol": 171}
{"radical": "[O]Cc1ccc(F)o1", "anion": "[O-]Cc1ccc(F)o1", "electron_affinity_kj_per_mol": 223}
{"radical": "N#C[CH]N=CCC(=O)O", "anion": "N#C[CH-]N=CCC(=O)O", "electron_affinity_kj_per_mol": 241}
{"radical": "COCC(C)CC([NH])=O", "anion": "COCC(C)CC([NH-])=O", "electron_affinity_kj_per_mol": 282}
{"radical": "[C]#CCC=CCC", "anion": "[C-]#CCC=CCC", "electron_affinity_kj_per_mol": 284}
{"radical": "N#CCN=C[CH]C(=O)O", "anion": "N#CCN=C[CH-]C(=O)O", "electron_affinity_kj_per_mol": 295}
{"radical": "N#CCOCC([NH])=O", "anion": "N#CCOCC([NH-])=O", "electron_affinity_kj_per_mol": 333}
{"radical": "N#CCN=CCC([O])=O", "anion": "N#CCN=CCC(=O)[O-]", "electron_affinity_kj_per_mol": 392}